**Electron affinities of radicals, calculated (isolated molecules, 298.15 K, machine-learned potential, ±2 kJ/mol)**

| radical | anion | electron affinity (kJ/mol) |
| --- | --- | --- |
| CC[CH]C(=O)N(C)COC | CC[CH-]C(=O)N(C)COC | 163.6 |